Bond dissociation enthalpies (computed, gas phase, 298.15 K, from a machine-learned potential, ±1.8 kJ/mol):

**CN=C(C)C(F)F**

bond: radicals formed, bond dissociation enthalpy (kJ/mol)
C-N: methyl radical ([CH3]) + CC(=[N])C(F)F, 314.8
C-H: [CH2]N=C(C)C(F)F + hydrogen atom ([H]), 365.8
C-C: C[C]=NC + F[CH]F, 376.1
C-C: CN=[C]C(F)F + methyl radical ([CH3]), 383.0
C-H: [CH2]C(=NC)C(F)F + hydrogen atom ([H]), 386.2
C-H: CN=C(C)[C](F)F + hydrogen atom ([H]), 404.1
C-F: CN=C(C)[CH]F + fluorine atom ([F]), 459.1

**CCc1nnn[nH]1**

C-C: methyl radical ([CH3]) + [CH2]c1nnn[nH]1, 341.1
C-H: C[CH]c1nnn[nH]1 + hydrogen atom ([H]), 375.7
C-H: [CH2]Cc1nnn[nH]1 + hydrogen atom ([H]), 425.0
N-H: CCC1=NN=N[N]1 + hydrogen atom ([H]), 450.5
C-C: ethyl radical ([CH2]C) + [c]1nnn[nH]1, 476.1